## Computed tautomers (isolated molecules, 298.15 K, ±0.3 to 0.7 kcal/mol)

tautomer A: tautomer B, ΔH (A to B) (kcal/mol), ΔG (A to B) (kcal/mol)
- O=c1cc[nH]cc1CO: OCc1cnccc1O, -1.2, -1.1
- O=C1C=CN=CC1CO: OCc1cnccc1O, -20.6, -20.1
- C=CCC(=O)C=C(N)O: C=CCC(=O)CC(N)=O, -3.3, -4.0
- CC=CC(=O)CC(=N)O: C=CCC(=O)CC(N)=O, -8.6, -8.5
- C=CCC(O)=CC(N)=O: C=CCC(=O)CC(N)=O, 1.6, 1.5
- CC=CC(=O)C=C(N)O: C=CCC(=O)CC(N)=O, 1.8, 1.0
- C=CCCCC(Cl)C(=N)O: C=CCCCC(Cl)C(N)=O, -12.6, -12.6
- C=CCCCC(Cl)=C(N)O: C=CCCCC(Cl)C(N)=O, -22.3, -22.3
- CC(O)=C1C=C(C(C)(C)C)N=N1: CC(=O)c1cc(C(C)(C)C)n[nH]1, -22.2, -22.6
- CC(=O)C1C=C(C(C)(C)C)N=N1: CC(=O)c1cc(C(C)(C)C)n[nH]1, -29.8, -29.7
- CC(=O)c1cc(C(C)(C)C)[nH]n1: CC(=O)c1cc(C(C)(C)C)n[nH]1, -0.9, -0.7
- C=C(O)c1cc(C(C)(C)C)[nH]n1: CC(=O)c1cc(C(C)(C)C)n[nH]1, -11.3, -11.9
- CS(=O)C=[N+]([O-])O: CS(=O)C[N+](=O)[O-], -10.4, -11.5
- C=C(O)c1cnccc1C(N)=O: CC(=O)c1cnccc1C(N)=O, -9.3, -10.1
- C=C(O)c1cnccc1C(=N)O: CC(=O)c1cnccc1C(N)=O, -22.7, -23.5
- CC(=O)c1cnccc1C(=N)O: CC(=O)c1cnccc1C(N)=O, -11.7, -12.5
- C=C(C)CC(C)C=CO: C=C(C)CC(C)CC=O, -9.4, -9.4
- COCC(=O)OC(O)=CCc1ccccc1: COCC(=O)OC(=O)CCc1ccccc1, -19.3, -18.8
- COC=C(O)OC(O)=CCc1ccccc1: COCC(=O)OC(=O)CCc1ccccc1, -42.9, -41.8
- COC=C(O)OC(=O)CCc1ccccc1: COCC(=O)OC(=O)CCc1ccccc1, -19.9, -19.0
- CC(O)=NN1CCN(N)CC1: CC(=O)NN1CCN(N)CC1, -4.2, -5.0
- C=C(O)NN1CCN(N)CC1: CC(=O)NN1CCN(N)CC1, -23.2, -24.4
- COC(=O)N1CCC(N=C(C)O)CC1=O: COC(=O)N1CCC(NC(C)=O)CC1=O, -11.8, -12.4
- C=C(O)NC1CCN(C(=O)OC)C(=O)C1: COC(=O)N1CCC(NC(C)=O)CC1=O, -24.6, -25.6
- COC(=O)N1CCC(NC(C)=O)C=C1O: COC(=O)N1CCC(NC(C)=O)CC1=O, -9.8, -10.6
- COC(=O)N1CCC(N=C(C)O)C=C1O: COC(=O)N1CCC(NC(C)=O)CC1=O, -23.7, -25.7
- C=C(O)C1CCCC(C(F)(F)F)N1: CC(=O)C1CCCC(C(F)(F)F)N1, -9.5, -10.0
- CC(O)=C1CCCC(C(F)(F)F)N1: CC(=O)C1CCCC(C(F)(F)F)N1, -8.5, -7.6
- N=C(O)c1nccc(C(=O)O)n1: NC(=O)c1nccc(C(=O)O)n1, -12.2, -12.6